## Tautomers, calculated (isolated molecules, 298.15 K, from a machine-learned potential, ±0.4 kcal/mol)

| tautomer A | tautomer B | ΔH (A to B) (kcal/mol) | ΔG (A to B) (kcal/mol) |
| --- | --- | --- | --- |
| N=c1cc(F)cc[nH]1 | Nc1cc(F)ccn1 | -13.8 | -13.8 |
| NC1=CC(=S)CC=N1 | Nc1cc(S)ccn1 | -20.8 | -20.2 |
| N=C1CC(S)=CC=N1 | Nc1cc(S)ccn1 | -26.5 | -26.1 |
| N=C1C=C(S)CC=N1 | Nc1cc(S)ccn1 | -25.5 | -25.3 |
| N=c1cc(S)cc[nH]1 | Nc1cc(S)ccn1 | -13.5 | -13.6 |
| N=c1cc[nH]c(C=O)c1 | Nc1ccnc(C=O)c1 | -13.7 | -13.8 |
| N=c1cc[nH]c(CO)c1 | Nc1ccnc(CO)c1 | -17.0 | -16.8 |
| N=c1cc(N)cc[nH]1 | Nc1ccnc(N)c1 | -13.4 | -13.4 |
| N=c1cc[nH]c(N)c1 | Nc1ccnc(N)c1 | -20.4 | -20.2 |
| O=CC1=NC=CC(=S)C1 | O=Cc1cc(S)ccn1 | -25.3 | -25.0 |
| O=Cc1cc(=S)cc[nH]1 | O=Cc1cc(S)ccn1 | -4.5 | -5.1 |
| O=C1C=CN=C(CO)C1 | OCc1cc(O)ccn1 | -17.3 | -16.6 |
| O=c1cc[nH]c(CO)c1 | OCc1cc(O)ccn1 | -4.2 | -4.0 |
| OCC1=NC=CC(=S)C1 | OCc1cc(S)ccn1 | -22.9 | -22.8 |
| OCc1cc(=S)cc[nH]1 | OCc1cc(S)ccn1 | -7.1 | -7.4 |
| OCc1cc[nH]c(=S)c1 | OCc1ccnc(S)c1 | -1.0 | -1.4 |
| O=c1cc[nH]c(Br)c1 | Oc1ccnc(Br)c1 | -5.3 | -5.1 |
| O=C1C=CN=C(Br)C1 | Oc1ccnc(Br)c1 | -17.0 | -16.2 |
| O=C1C=CN=C(F)C1 | Oc1ccnc(F)c1 | -16.0 | -15.1 |
| O=c1cc[nH]c(F)c1 | Oc1ccnc(F)c1 | -8.2 | -7.9 |
| S=C1C=CN=C(Br)C1 | Sc1ccnc(Br)c1 | -22.6 | -22.4 |
| S=c1cc[nH]c(Br)c1 | Sc1ccnc(Br)c1 | -8.8 | -9.1 |